**Computed bond dissociation enthalpies of Cc1cccc(C=CCCN)c1 (isolated molecules, 298.15 K, ±0.5 kcal/mol)**

bond: radicals formed; bond dissociation enthalpy (kcal/mol)
C-C: [CH2]C=Cc1cccc(C)c1 + [CH2]N; 63.9
C-H: Cc1cccc(C=C[CH]CN)c1 + hydrogen atom ([H]); 82.4
C-N: [CH2]CC=Cc1cccc(C)c1 + amino radical ([NH2]); 86.5
C-H: [CH2]c1cccc(C=CCCN)c1 + hydrogen atom ([H]); 89.8
C-H: Cc1cccc(C=CC[CH]N)c1 + hydrogen atom ([H]); 91.6
N-H: Cc1cccc(C=CCC[NH])c1 + hydrogen atom ([H]); 100.2
C-C: [CH]=Cc1cccc(C)c1 + [CH2]CN; 101.8
C-C: methyl radical ([CH3]) + NCCC=Cc1c[c]ccc1; 103.0
C-H: Cc1cccc([C]=CCCN)c1 + hydrogen atom ([H]); 103.8
C-H: Cc1cccc(C=[C]CCN)c1 + hydrogen atom ([H]); 107.8
C-H: Cc1[c]c(C=CCCN)ccc1 + hydrogen atom ([H]); 111.9
C-H: Cc1cc[c]c(C=CCCN)c1 + hydrogen atom ([H]); 112.3
C-H: Cc1c[c]cc(C=CCCN)c1 + hydrogen atom ([H]); 112.3
C-H: Cc1[c]ccc(C=CCCN)c1 + hydrogen atom ([H]); 112.8
C-C: Cc1c[c]ccc1 + [CH]=CCCN; 116.6